**Heats of reaction (computed, isolated molecules, 298.15 K, ±0.6 kcal/mol)**

reaction: type, reaction enthalpy (kcal/mol), Gibbs energy of reaction (kcal/mol)
- Cc1cc(C#N)co1 + ClCl → N#Cc1coc(CCl)c1 + Cl: chlorination of a saturated carbon, -24.4, -24.0
- Cc1cc(C#N)co1 + C → C#N + Cc1coc(C)c1: exchange of groups with methane, 9.0, 8.4
- Cc1cc(C#N)co1 + O[N+](=O)[O-] → Cc1occ(C#N)c1[N+](=O)[O-] + O: nitration of the aromatic ring with nitric acid, -23.1, -22.0
- Cc1cc(C(=O)O)co1 → Cc1ccco1 + O=C=O: loss of carbon dioxide, -3.6, -14.1
- Cc1cc(C(=O)O)co1 + ClCl → O=C(O)c1coc(CCl)c1 + Cl: chlorination of a saturated carbon, -25.0, -24.5
- Cc1cc(C(=O)O)co1 + CO → COC(=O)c1coc(C)c1 + O: esterification with methanol, -4.8, -3.7
- Cc1cc(C(=O)O)co1 + C → Cc1coc(C)c1 + O=CO: exchange of groups with methane, 10.4, 8.2